# Conformers (computed, isolated molecules, atoms numbered as in the SMILES, hydrogens last, ±0.1 kcal/mol)

## CS[C@@H](CO)c1oc(NO)cc1C

conformer: shape | energy above the lowest (kcal/mol)
1: C1-S2-C3-C4 162°; S2-C3-C4-O5 -66°; C3-C4-O5-H20 52°; S2-C3-C6-O7 -71°; O7-C8-N9-O10 164° | 0.00
2: C1-S2-C3-C4 167°; S2-C3-C4-O5 -65°; C3-C4-O5-H20 51°; S2-C3-C6-O7 125°; O7-C8-N9-O10 163° | 1.17
3: C1-S2-C3-C4 167°; S2-C3-C4-O5 -65°; C3-C4-O5-H20 51°; S2-C3-C6-O7 124°; O7-C8-N9-O10 -163° | 1.23
4: C1-S2-C3-C4 173°; S2-C3-C4-O5 67°; C3-C4-O5-H20 60°; S2-C3-C6-O7 139°; O7-C8-N9-O10 -164° | 2.14
5: C1-S2-C3-C4 62°; S2-C3-C4-O5 56°; C3-C4-O5-H20 -46°; S2-C3-C6-O7 129°; O7-C8-N9-O10 164° | 2.65

## CS[C@@H](COC(C)(C)C)c1ccncc1

1: C1-S2-C3-C4 179°; S2-C3-C4-O5 -172°; C3-C4-O5-C6 -159°; C4-O5-C6-C7 68°; S2-C3-C10-C11 132° | 0.00
2: C1-S2-C3-C4 168°; S2-C3-C4-O5 59°; C3-C4-O5-C6 160°; C4-O5-C6-C7 172°; S2-C3-C10-C11 136° | 0.88
3: C1-S2-C3-C4 168°; S2-C3-C4-O5 59°; C3-C4-O5-C6 -175°; C4-O5-C6-C7 -176°; S2-C3-C10-C11 128° | 0.91
4: C1-S2-C3-C4 74°; S2-C3-C4-O5 -172°; C3-C4-O5-C6 -155°; C4-O5-C6-C7 -55°; S2-C3-C10-C11 -54° | 1.06
5: C1-S2-C3-C4 -85°; S2-C3-C4-O5 61°; C3-C4-O5-C6 -161°; C4-O5-C6-C7 72°; S2-C3-C10-C11 72° | 1.18